Calculated positions (nm) and forces (kJ/mol/nm, ±9), a distorted molecule. Atoms in the order of the SMILES, hydrogens last

**O=C(O)/N=C\C=C/c1ccc(Cl)cc1**

Energy above the relaxed shape: 33.6 kJ/mol

atom x y z Fx Fy Fz
O1 -0.1932 0.2674 -0.3302 240 281 134
C2 -0.2387 0.2323 -0.2243 -544 -539 -930
O3 -0.3625 0.1809 -0.2128 -921 133 -913
N4 -0.1785 0.2380 -0.1012 1093 -78 814
C5 -0.0869 0.1520 -0.0710 -1375 -100 -1267
C6 -0.0472 0.0404 -0.1559 1454 -592 1696
C7 0.0364 -0.0596 -0.1136 -646 452 -1196
C8 0.0845 -0.0875 0.0208 -2580 666 786
C9 -0.0029 -0.0717 0.1330 2237 -654 513
C10 0.0472 -0.1004 0.2622 -1570 703 -563
C11 0.1786 -0.1409 0.2777 -1051 32 1312
Cl12 0.2391 -0.1762 0.4366 -41 72 -174
C13 0.2564 -0.1590 0.1692 1431 -660 -415
C14 0.2088 -0.1363 0.0428 2018 -46 -1682
H15 -0.4062 0.1884 -0.3020 780 -82 1183
H16 -0.0415 0.1586 0.0238 457 313 969
H17 -0.0709 0.0448 -0.2579 -441 30 -1186
H18 0.0695 -0.1285 -0.1921 -11 166 303
H19 -0.1030 -0.0410 0.1191 -811 188 -42
H20 -0.0208 -0.0883 0.3474 492 -129 -298
H21 0.3553 -0.1971 0.1831 457 -48 -7
H22 0.2778 -0.1463 -0.0451 -669 -109 965

Bond to hydrogen, length, relaxed length, force on H away from its neighbour:
O3–H15 0.0996 0.0964 -1408
C5–H16 0.1053 0.1084 1089
C6–H17 0.1048 0.1083 1255
C7–H18 0.1096 0.1084 -325
C9–H19 0.1056 0.1082 829
C10–H20 0.1097 0.1081 -551
C13–H21 0.1069 0.1080 439
C14–H22 0.1122 0.1082 -1158